# Effects of one substituent (calculated, isolated molecules, 298.15 K, ±0.03 eV)

## Bond dissociation enthalpy

| substituent | molecule | product | bond dissociation enthalpy (eV) |
| --- | --- | --- | --- |
| carboxymethyl | O=C(O)CCOC(=O)OCOc1ccccc1 | O=[C]OCCC(=O)O + [O]COc1ccccc1 | 4.349 |
| methylthio | CSCOC(=O)OCOc1ccccc1 | CSCO[C]=O + [O]COc1ccccc1 | 4.289 |
| bromo | O=C(OCBr)OCOc1ccccc1 | O=[C]OCBr + [O]COc1ccccc1 | 4.365 |
| tert-butyl | CC(C)(C)COC(=O)OCOc1ccccc1 | CC(C)(C)CO[C]=O + [O]COc1ccccc1 | 4.326 |
| hydroxymethyl | O=C(OCCO)OCOc1ccccc1 | O=[C]OCCO + [O]COc1ccccc1 | 4.285 |
| amino | NCOC(=O)OCOc1ccccc1 | NCO[C]=O + [O]COc1ccccc1 | 4.289 |
| H | COC(=O)OCOc1ccccc1 | CO[C]=O + [O]COc1ccccc1 | 4.332 |
| isopropyl | CC(C)COC(=O)OCOc1ccccc1 | CC(C)CO[C]=O + [O]COc1ccccc1 | 4.322 |

## Deprotonation enthalpy

| substituent | molecule | product | deprotonation enthalpy (eV) |
| --- | --- | --- | --- |
| fluoro | Fc1c[nH]c2cc(Cc3ccccc3)ccc12 | Fc1c[n-]c2cc(Cc3ccccc3)ccc12 | 14.885 |
| methylthio | CSc1c[nH]c2cc(Cc3ccccc3)ccc12 | CSc1c[n-]c2cc(Cc3ccccc3)ccc12 | 14.785 |
| methyl | Cc1c[nH]c2cc(Cc3ccccc3)ccc12 | Cc1c[n-]c2cc(Cc3ccccc3)ccc12 | 15.115 |
| amino | Nc1c[nH]c2cc(Cc3ccccc3)ccc12 | Nc1c[n-]c2cc(Cc3ccccc3)ccc12 | 15.139 |
| hydroxymethyl | OCc1c[nH]c2cc(Cc3ccccc3)ccc12 | OCc1c[n-]c2cc(Cc3ccccc3)ccc12 | 14.844 |
| cyano | N#Cc1c[nH]c2cc(Cc3ccccc3)ccc12 | N#Cc1c[n-]c2cc(Cc3ccccc3)ccc12 | 14.349 |
| hydroxy | Oc1c[nH]c2cc(Cc3ccccc3)ccc12 | Oc1c[n-]c2cc(Cc3ccccc3)ccc12 | 15.053 |
| H | c1ccc(Cc2ccc3cc[nH]c3c2)cc1 | c1ccc(Cc2ccc3cc[n-]c3c2)cc1 | 15.066 |

## Hydrolysis of the C(=O)-N bond with O

| substituent | molecule | product | reaction enthalpy (eV) |
| --- | --- | --- | --- |
| ethyl | CCc1cccc(C(=O)NCS(C)(=O)=O)c1 | CCc1cccc(C(=O)O)c1 + CS(=O)(=O)CN | 0.219 |
| formyl | CS(=O)(=O)CNC(=O)c1cccc(C=O)c1 | CS(=O)(=O)CN + O=Cc1cccc(C(=O)O)c1 | 0.206 |
| hydroxy | CS(=O)(=O)CNC(=O)c1cccc(O)c1 | CS(=O)(=O)CN + O=C(O)c1cccc(O)c1 | 0.219 |
| methoxy | COc1cccc(C(=O)NCS(C)(=O)=O)c1 | COc1cccc(C(=O)O)c1 + CS(=O)(=O)CN | 0.223 |
| carboxy | CS(=O)(=O)CNC(=O)c1cccc(C(=O)O)c1 | CS(=O)(=O)CN + O=C(O)c1cccc(C(=O)O)c1 | 0.216 |
| methylthio | CSc1cccc(C(=O)NCS(C)(=O)=O)c1 | CS(=O)(=O)CN + CSc1cccc(C(=O)O)c1 | 0.219 |
| aminomethyl | CS(=O)(=O)CNC(=O)c1cccc(CN)c1 | CS(=O)(=O)CN + NCc1cccc(C(=O)O)c1 | 0.229 |
| isopropyl | CC(C)c1cccc(C(=O)NCS(C)(=O)=O)c1 | CC(C)c1cccc(C(=O)O)c1 + CS(=O)(=O)CN | 0.215 |